Computed positions (Å) and forces (eV/Å, ±0.009), one bond to hydrogen stretched or pressed. Atoms in the order of the SMILES, hydrogens last

molecule                            bond    relaxed length (Å)  length (Å)  force on H, away from its neighbour (eV/Å)  energy above the relaxed shape (eV)
CS(=O)(=O)COCCCl                    C8–H17  1.086               1.412       -4.541                                      1.006
CC(C)[C@H]1CO[C@@H](OS(C)(=O)=O)C1  C1–H14  1.092               1.311       -3.888                                      0.522
NC/C=C/OP(=O)(O)O                   C4–H15  1.082               1.407       -4.782                                      1.045
COOC(=O)CF                          C1–H8   1.088               1.001       3.755                                       0.151

**CS(=O)(=O)COCCCl**

Positions:
C1 -0.472 2.516 -0.357
S2 0.119 1.630 1.049
O3 -0.311 2.298 2.243
O4 1.511 1.346 0.837
C5 -0.784 0.079 0.962
O6 -0.530 -0.629 -0.206
C7 0.653 -1.421 -0.183
C8 0.544 -2.449 -1.275
Cl9 -0.732 -3.643 -0.926
H10 -1.528 2.736 -0.224
H11 -0.297 1.917 -1.245
H12 0.108 3.436 -0.393
H13 -1.844 0.325 0.999
H14 -0.497 -0.459 1.871
H15 0.755 -1.909 0.790
H16 1.532 -0.797 -0.353
H17 0.221 -1.840 -2.507
H18 1.479 -2.994 -1.369

Forces:
C1 -0.002 0.020 0.000
S2 -0.001 0.049 0.049
O3 0.016 -0.035 -0.053
O4 -0.010 -0.006 0.003
C5 0.010 -0.024 0.022
O6 0.014 -0.001 0.042
C7 -0.134 0.179 -0.345
C8 -1.083 1.544 -3.303
Cl9 0.130 0.173 -0.109
H10 0.006 -0.005 0.004
H11 0.000 -0.007 -0.008
H12 -0.006 -0.011 0.000
H13 0.003 0.002 0.003
H14 -0.011 0.017 -0.006
H15 -0.017 -0.072 -0.008
H16 0.003 -0.008 -0.001
H17 1.131 -1.894 3.971
H18 -0.049 0.077 -0.264

**CC(C)[C@H]1CO[C@@H](OS(C)(=O)=O)C1**

Positions:
C1 0.793 -2.141 2.308
C2 0.376 -0.694 2.071
C3 0.803 0.179 3.243
C4 0.952 -0.170 0.760
C5 0.548 -0.980 -0.466
O6 0.707 -0.075 -1.563
C7 0.250 1.167 -1.136
O8 -1.184 1.278 -1.342
S9 -1.717 1.585 -2.807
C10 -1.776 -0.013 -3.536
O11 -0.745 2.368 -3.496
O12 -3.042 2.056 -2.627
C13 0.474 1.242 0.374
H14 2.099 -2.236 2.364
H15 0.442 -2.801 1.516
H16 0.391 -2.511 3.252
H17 -0.715 -0.654 1.986
H18 0.377 -0.190 4.176
H19 0.486 1.213 3.117
H20 1.890 0.171 3.346
H21 2.043 -0.175 0.827
H22 -0.497 -1.302 -0.395
H23 1.178 -1.841 -0.666
H24 0.728 1.934 -1.735
H25 -0.772 -0.425 -3.542
H26 -2.454 -0.628 -2.954
H27 -2.152 0.122 -4.546
H28 1.201 2.012 0.617
H29 -0.466 1.492 0.865

Forces:
C1 3.238 -0.157 0.137
C2 0.347 -0.029 -0.012
C3 -0.012 0.010 0.037
C4 -0.025 0.020 -0.022
C5 0.029 0.017 -0.001
O6 -0.020 0.005 0.011
C7 0.012 -0.015 0.006
O8 -0.003 0.004 0.005
S9 0.037 0.003 -0.006
C10 0.010 -0.003 -0.003
O11 -0.012 -0.006 0.011
O12 -0.025 0.005 0.001
C13 0.003 0.002 -0.005
H14 -3.875 0.267 -0.162
H15 0.194 -0.026 -0.017
H16 0.203 -0.013 0.027
H17 -0.045 -0.062 0.013
H18 0.011 0.005 -0.008
H19 -0.013 0.012 -0.009
H20 -0.013 -0.014 -0.014
H21 -0.021 -0.009 0.022
H22 -0.005 -0.003 0.000
H23 0.001 -0.003 0.000
H24 0.002 -0.001 -0.001
H25 0.002 0.006 0.001
H26 -0.008 -0.005 0.002
H27 -0.005 0.000 -0.007
H28 -0.009 -0.016 0.000
H29 0.003 0.007 -0.008

**NC/C=C/OP(=O)(O)O**

Positions:
N1 2.686 0.938 1.885
C2 1.270 1.239 1.677
C3 0.879 0.870 0.284
C4 -0.061 -0.033 0.038
O5 -0.369 -0.386 -1.269
P6 -1.722 -1.136 -1.577
O7 -2.145 -2.116 -0.588
O8 -2.719 0.056 -1.834
O9 -1.464 -1.677 -3.033
H10 2.838 -0.060 1.828
H11 2.979 1.233 2.807
H12 1.142 2.314 1.815
H13 0.598 0.740 2.384
H14 1.406 1.336 -0.538
H15 -0.786 -0.725 1.025
H16 -3.627 -0.202 -1.652
H17 -1.072 -2.553 -3.022

Forces:
N1 0.032 0.027 0.018
C2 0.007 0.035 0.027
C3 -0.160 -0.142 0.302
C4 -2.208 -2.099 2.729
O5 0.035 -0.015 0.392
P6 -0.142 -0.069 0.029
O7 -0.027 -0.029 -0.043
O8 0.025 -0.011 -0.005
O9 0.007 0.041 0.020
H10 -0.007 -0.021 0.003
H11 -0.007 -0.004 -0.019
H12 0.005 0.000 -0.003
H13 0.004 -0.005 -0.038
H14 -0.025 -0.024 -0.039
H15 2.458 2.334 -3.373
H16 -0.003 0.004 0.005
H17 0.006 -0.024 -0.003

**COOC(=O)CF**

Positions:
C1 -0.075 2.160 -0.294
O2 0.134 1.128 -1.246
O3 -0.477 -0.059 -0.703
C4 0.434 -0.769 0.002
O5 1.560 -0.445 0.238
C6 -0.153 -2.078 0.486
F7 -1.479 -2.228 0.178
H8 -1.053 2.291 -0.124
H9 0.461 1.951 0.630
H10 0.343 3.042 -0.772
H11 -0.026 -2.118 1.566
H12 0.417 -2.884 0.025

Forces:
C1 3.483 -0.365 -0.531
O2 0.068 -0.080 -0.090
O3 -0.020 0.000 0.016
C4 0.032 0.013 -0.005
O5 -0.028 -0.009 -0.003
C6 0.011 -0.015 0.004
F7 -0.008 0.005 -0.001
H8 -3.674 0.461 0.622
H9 0.077 0.000 -0.016
H10 0.062 -0.019 0.005
H11 -0.002 -0.002 -0.005
H12 -0.002 0.010 0.006